**Electron affinities of radicals, computed (isolated molecules, 298.15 K, from a machine-learned potential, ±2 kJ/mol)**

radical,anion,electron affinity (kJ/mol)
NCc1nccc(C[O])n1,NCc1nccc(C[O-])n1,242.8